Conformers, calculated (gas phase, atoms numbered as in the SMILES, hydrogens last, machine-learned potential, ±0.1 kcal/mol)

CNc1cc[nH]c1:

| conformer | shape | relative energy (kcal/mol) |
| --- | --- | --- |
| 1 | C1-N2-C3-C4 -169° | 0.00 |
| 2 | C1-N2-C3-C4 23° | 1.20 |

15
CNc1cc[nH]c1 conformer 1, 0.00 kcal/mol
C 0.9857 -2.0724 0.2811
N 0.9932 -0.7531 0.8784
C 0.1417 0.1833 0.2792
C 0.1412 1.5835 0.5389
C -0.8738 2.1351 -0.2035
N -1.4891 1.1333 -0.8916
C -0.8748 -0.0704 -0.6151
H 1.7454 -2.6865 0.7574
H 1.1661 -2.0569 -0.8006
H 0.0175 -2.5412 0.4551
H 1.9266 -0.3871 0.9777
H 0.8031 2.1137 1.2017
H -1.2031 3.1549 -0.2873
H -2.2658 1.2508 -1.5111
H -1.2140 -0.9870 -1.0603

15
CNc1cc[nH]c1 conformer 2, 1.20 kcal/mol
C -0.4344 2.2457 -0.3462
N 0.5022 1.3956 0.3640
C 0.3048 0.0136 0.2202
C -0.3787 -0.6338 -0.8473
C -0.2776 -1.9902 -0.6338
N 0.4286 -2.1853 0.5123
C 0.7934 -0.9716 1.0505
H -0.2211 3.2836 -0.1035
H -1.4835 2.0335 -0.1113
H -0.2958 2.1221 -1.4188
H 0.5757 1.6545 1.3346
H -0.8831 -0.1667 -1.6742
H -0.6572 -2.8171 -1.2056
H 0.6490 -3.0770 0.9092
H 1.3778 -0.9069 1.9500

CNc1ccc(Br)cc1N:

| conformer | shape | relative energy (kcal/mol) |
| --- | --- | --- |
| 1 | C1-N2-C3-C4 11°; C8-C9-N10-H18 136° | 0.00 |
| 2 | C1-N2-C3-C4 102°; C8-C9-N10-H18 25° | 1.73 |
| 3 | C1-N2-C3-C4 3°; C8-C9-N10-H18 -177° | 3.30 |
| 4 | C1-N2-C3-C4 -88°; C8-C9-N10-H18 33° | 3.66 |

19
CNc1ccc(Br)cc1N conformer 1, 0.00 kcal/mol
C -1.6743 2.0843 -0.6365
N -0.8980 1.4014 0.3786
C -0.1532 0.2817 -0.0015
C 0.0598 -0.0921 -1.3231
C 0.8272 -1.2148 -1.6388
C 1.3718 -1.9617 -0.6130
Br 2.3999 -3.4988 -1.0090
C 1.1906 -1.5997 0.7184
C 0.4401 -0.4764 1.0284
N 0.1875 -0.0864 2.3538
H -1.0079 2.5633 -1.3518
H -2.3460 1.4163 -1.1858
H -2.2652 2.8603 -0.1577
H -1.4296 1.2110 1.2160
H -0.3820 0.4803 -2.1249
H 0.9827 -1.4997 -2.6680
H 1.6424 -2.1849 1.5077
H 0.3078 0.9089 2.4845
H 0.7463 -0.5929 3.0227

19
CNc1ccc(Br)cc1N conformer 2, 1.73 kcal/mol
C -0.1226 -1.9518 1.6562
N -1.0645 -1.0172 1.0306
C -0.4869 -0.2439 -0.0110
C -0.6812 -0.5318 -1.3556
C -0.1294 0.2617 -2.3581
C 0.6425 1.3472 -1.9788
Br 1.4239 2.4397 -3.3100
C 0.8561 1.6633 -0.6448
C 0.2818 0.8760 0.3513
N 0.4781 1.1503 1.7021
H 0.2904 -2.6720 0.9439
H 0.7018 -1.3903 2.0898
H -0.6312 -2.4894 2.4535
H -1.8591 -1.5261 0.6706
H -1.2748 -1.3963 -1.6256
H -0.2861 0.0327 -3.4007
H 1.4506 2.5263 -0.3786
H 0.6972 2.1128 1.8974
H -0.2865 0.8088 2.2678

19
CNc1ccc(Br)cc1N conformer 3, 3.30 kcal/mol
C 1.9009 -1.9670 0.0443
N 0.6922 -1.4276 0.6381
C 0.1359 -0.2730 0.0553
C 0.6536 0.3283 -1.0860
C 0.0690 1.4681 -1.6377
C -1.0430 2.0049 -1.0183
Br -1.8507 3.5625 -1.7249
C -1.5999 1.4137 0.1079
C -1.0274 0.2657 0.6442
N -1.6330 -0.3789 1.7159
H 1.6846 -2.3180 -0.9630
H 2.7221 -1.2447 -0.0111
H 2.2248 -2.8195 0.6354
H 0.8059 -1.3059 1.6351
H 1.5347 -0.0811 -1.5566
H 0.4841 1.9265 -2.5220
H -2.4968 1.8228 0.5516
H -1.1626 -1.1768 2.0987
H -2.0945 0.2000 2.3930

19
CNc1ccc(Br)cc1N conformer 4, 3.66 kcal/mol
C -0.1392 -0.4739 2.4892
N 0.4774 0.5555 1.6487
C 0.4332 0.2239 0.2612
C 1.4208 -0.5279 -0.3620
C 1.3421 -0.8608 -1.7112
C 0.2291 -0.4348 -2.4191
Br 0.0694 -0.8873 -4.2485
C -0.7699 0.3257 -1.8318
C -0.6708 0.6738 -0.4830
N -1.6030 1.5065 0.1092
H -0.0824 -0.1697 3.5322
H -1.1896 -0.5725 2.2186
H 0.3295 -1.4563 2.3751
H 1.4364 0.6953 1.9336
H 2.2663 -0.8672 0.2237
H 2.1135 -1.4423 -2.1914
H -1.6078 0.6719 -2.4203
H -2.5454 1.4465 -0.2306
H -1.5096 1.5935 1.1065

CNc1ccc(C#C[C@H]2Cc3cncnc3CN2)cc1:

| conformer | shape | relative energy (kcal/mol) |
| --- | --- | --- |
| 1 | C1-N2-C3-C4 -166° | 0.00 |
| 2 | C1-N2-C3-C4 17° | 0.00 |
| 3 | C1-N2-C3-C4 -165° | 0.07 |
| 4 | C1-N2-C3-C4 -165° | 1.14 |
| 5 | C1-N2-C3-C4 -16° | 1.19 |

CNc1ccc(C#Cc2csnc2F)c(C#N)c1B(O)O:

| conformer | shape | relative energy (kcal/mol) |
| --- | --- | --- |
| 1 | C1-N2-C3-C4 10°; C15-C18-B19-O20 -31°; C18-B19-O20-H29 6°; C18-B19-O21-H30 -3° | 0.00 |
| 2 | C1-N2-C3-C4 11°; C15-C18-B19-O20 -150°; C18-B19-O20-H29 -178°; C18-B19-O21-H30 -174°; hydrogen bond N2-H···O20 1.98 Å | 1.55 |